**Geometry, calculated (gas phase, Å, at the energy minimum)**

**C#Cc1ncc(-c2ccccc2)cn1, C12H8N2**

22
C12H8N2
H -0.04 -1.73 1.75
C -0.60 -3.67 -0.97
H 1.35 0.91 -1.56
C 0.07 0.41 0.11
H -0.35 -0.59 -2.37
C -0.35 -1.36 -1.60
H -0.77 -4.70 -1.24
C 0.90 5.49 1.45
C -0.42 -3.32 0.36
N 1.08 2.54 -0.34
C 0.86 1.27 -0.66
C -0.17 -1.00 -0.27
H -0.44 -4.08 1.13
C -0.57 -2.68 -1.95
C -0.21 -1.99 0.71
H -1.13 0.40 1.90
C 0.72 4.34 1.15
C -0.48 0.98 1.25
H 1.05 6.51 1.72
N -0.28 2.25 1.61
C 0.50 2.97 0.79
H -0.71 -2.95 -2.99

Rotational constants (GHz): 2.966, 0.324, 0.299

**CC(=O)N[C@@H]1C[C@@](F)(C(=O)c2ccsc2)[C@H]2CC[C@@H]2[C@@H]1C, C16H20FNO2S**

41
C16H20FNO2S
H 0.43 2.07 0.60
H 5.93 1.01 -0.53
C -4.37 -0.63 -3.59
H -4.89 -1.07 -4.43
H -2.55 -1.70 0.15
H 0.73 0.89 2.69
H -2.28 -1.00 -4.01
H -0.12 -1.68 -0.05
H -3.90 1.04 -0.54
H 1.97 -1.46 1.16
C -3.03 -0.59 -3.36
C -1.32 0.19 -1.67
F -1.83 1.98 -0.20
C -2.72 0.07 -2.13
H -1.08 -1.67 2.85
C 3.98 0.37 -0.01
C -1.14 -1.97 1.81
H 4.99 2.29 0.26
C 1.38 0.02 2.58
O -0.41 -0.27 -2.33
H -1.13 -3.05 1.73
C -2.28 -1.19 1.08
H -1.18 0.53 1.74
S -5.26 0.12 -2.33
H 1.13 -0.68 3.38
H -3.17 -0.93 1.64
O 4.06 -0.80 -0.33
H 2.40 0.35 2.74
H 0.69 1.90 -1.14
C -3.84 0.51 -1.47
H 2.78 1.95 0.51
N 2.79 1.00 0.17
C -1.23 -0.09 0.84
C 0.44 1.35 -0.23
H 1.61 -0.33 -0.86
H 5.63 0.93 1.20
C -1.01 0.85 -0.33
C 1.24 -0.65 1.22
C -0.15 -1.17 0.92
C 1.52 0.30 0.03
C 5.20 1.22 0.24

Rotational constants (GHz): 0.618, 0.153, 0.141

**O=C(O)[C@@H]1CCN([N+](=O)[O-])C1, C5H8N2O4**

19
C5H8N2O4
N 1.10 -1.66 -1.42
H -1.69 -1.35 -0.39
H -0.98 -0.23 -1.55
H -0.41 -0.74 2.23
H -1.95 0.59 0.93
C -0.94 0.48 0.54
H 0.44 0.82 2.21
O 2.30 -1.83 -1.28
C -0.54 1.81 -0.04
C -0.90 -0.62 -0.54
H 1.73 -1.40 1.30
O 0.45 -1.87 -2.44
C 1.17 -0.64 0.77
H 1.87 0.11 0.38
H -1.14 3.11 -1.24
C 0.06 0.00 1.59
O -1.47 2.27 -0.89
N 0.41 -1.24 -0.33
O 0.48 2.40 0.19

Rotational constants (GHz): 1.930, 0.791, 0.709

**C[Si](C)(C)CNC(=O)[C@@H](N)c1ccc(C#N)cc1, C13H19N3OSi**

37
C13H19N3OSi
H 1.48 -1.44 1.21
H -3.24 -0.53 -1.28
C -1.64 -0.25 1.66
C -1.68 2.04 2.42
H -2.70 -2.83 -0.95
H -0.98 0.39 3.60
H 3.88 0.34 -2.64
H -2.84 1.80 -0.75
C -1.16 -0.66 -1.63
H 4.41 -1.17 -1.87
C -1.40 0.69 2.65
H 0.57 1.21 -0.02
C 2.45 -1.31 0.74
C 3.97 -0.19 -1.68
C 1.16 -1.34 -2.01
H 1.01 -0.80 -2.95
C -1.41 3.01 3.44
Si 2.30 -0.36 -0.86
H 1.35 1.86 -1.46
N -1.19 3.79 4.27
H 4.66 0.37 -1.05
H 2.19 1.91 0.11
C -2.21 2.44 1.19
C -2.46 1.50 0.21
H -1.41 -1.29 1.83
H 1.58 -2.32 -2.26
C 1.53 1.31 -0.53
H 2.90 -2.29 0.59
H -2.42 3.49 1.02
H 3.08 -0.76 1.45
H -0.30 -2.19 -0.67
C -2.18 0.15 0.43
H -3.18 -2.28 0.51
N -0.16 -1.52 -1.41
N -2.45 -2.21 -0.19
O -1.14 0.25 -2.44
C -2.37 -0.84 -0.70

Rotational constants (GHz): 0.493, 0.264, 0.208